## Computed proton affinities of C#CCN(C)C(=O)COC(C)=O (isolated molecules, 298.15 K, ±0.02 eV)

ion formed                 atom  proton affinity (eV)
C#CCN(C)C(=[OH+])COC(C)=O  O     9.544